Enthalpies of homolysis of CCCC#CCC=O, computed (gas phase, 298.15 K, machine-learned potential, ±1.9 kJ/mol)

bond,radicals formed,enthalpy of homolysis (kJ/mol)
C-C,[CH3] + [CH2]CC#CCC=O,379.4
C-C,[CH2]C + [CH2]C#CCC=O,327.4
C-C,[CH2]CC + [C]#CCC=O,525.0
C-C,[C]#CCCC + [CH2]C=O,486.0
C-C,[CH2]C#CCCC + [CH]=O,296.8
C-H,[CH2]CCC#CCC=O + [H],425.4
C-H,C[CH]CC#CCC=O + [H],417.7
C-H,CC[CH]C#CCC=O + [H],373.3
C-H,CCCC#C[CH]C=O + [H],341.2
C-H,CCCC#CC[C]=O + [H],375.0